## Calculated geometry and vibrations (gas phase, Å, at the energy minimum)

### N#CC/C=C/c1cccc(C2CC2)c1, C13H13N

27
N#CC/C=C/c1cccc(C2CC2)c1
H -1.900 -0.473 -4.704
C -0.646 -1.998 -4.058
H -2.304 1.719 -0.826
C -1.814 -1.144 -3.847
C 0.356 0.051 0.457
C -1.527 1.427 -0.133
H 1.583 0.994 3.524
C -0.382 1.759 1.964
H -0.283 2.297 2.897
H 1.457 -1.805 2.240
C 1.568 0.371 2.641
H -2.618 0.276 -2.392
H 0.096 -1.043 -1.904
H 2.193 -1.387 3.854
C 2.910 -0.130 2.169
H 1.031 -0.756 0.199
H -2.703 -1.776 -3.859
N 0.284 -2.667 -4.209
H 3.046 -0.231 1.102
C -0.743 -0.386 -1.698
H 3.784 0.197 2.711
C -1.389 2.105 1.067
H -2.064 2.915 1.306
C -1.753 -0.350 -2.571
C -0.653 0.381 -0.449
C 1.965 -1.070 2.848
C 0.505 0.726 1.670

Harmonic vibrations (cm^-1): 19, 56, 68, 77, 135, 153, 168, 198, 276, 328, 348, 358, 367, 423, 461, 538, 570, 598, 676, 703, 759, 780, 800, 812, 833, 869, 896, 909, 914, 938, 962, 967, 990, 1000, 1014, 1045, 1052, 1076, 1086, 1111, 1133, 1190, 1193, 1207, 1229, 1241, 1254, 1294, 1324, 1347, 1357, 1373, 1420, 1466, 1475, 1476, 1512, 1538, 1634, 1653, 1713, 2302, 3045, 3080, 3145, 3148, 3149, 3163, 3171, 3173, 3176, 3188, 3203, 3232, 3245
Zero-point energy: 6.062 eV
Entropy at 298.15 K (vibrations below 60 cm^-1 counted as 60): 478.1 J/(mol K)
Rotational constants (GHz): 1.132, 0.347, 0.272

### N#CC/C=C\c1cccc(C2CC2)c1, C13H13N

27
N#CC/C=C\c1cccc(C2CC2)c1
C -1.726 -2.054 -0.975
C 0.092 0.321 -0.250
H 1.695 -0.980 -2.925
H -0.462 -1.936 -2.778
H 1.219 3.019 1.387
C 1.085 1.175 0.231
H 3.063 1.946 -0.112
H 0.218 2.290 3.397
H -2.436 -0.002 -1.406
H 3.452 0.554 -2.119
H -0.866 0.294 0.254
H 0.401 -0.534 2.210
C 1.521 -0.377 -2.044
H -1.635 -1.840 0.080
C 0.876 1.991 1.439
C 0.335 1.579 2.590
H -2.831 -1.214 -2.709
H 0.187 -0.103 3.907
C 0.294 -0.465 -1.387
C -0.761 -1.366 -1.909
H -2.011 -3.068 -1.212
C -0.091 0.164 2.887
C 2.511 0.489 -1.590
C 2.295 1.270 -0.464
C -2.213 -0.955 -1.864
C -1.538 -0.027 2.751
N -2.677 -0.171 2.611

Harmonic vibrations (cm^-1): 27, 47, 65, 97, 111, 160, 190, 235, 288, 348, 371, 380, 420, 458, 473, 537, 542, 614, 672, 708, 718, 757, 794, 812, 834, 887, 902, 916, 929, 940, 956, 966, 991, 994, 1014, 1045, 1050, 1078, 1088, 1109, 1132, 1176, 1188, 1208, 1216, 1230, 1260, 1278, 1309, 1330, 1351, 1416, 1436, 1468, 1474, 1477, 1509, 1532, 1628, 1654, 1696, 2294, 3060, 3110, 3144, 3147, 3154, 3169, 3175, 3175, 3182, 3185, 3201, 3231, 3244
Zero-point energy: 6.073 eV
Entropy at 298.15 K (vibrations below 60 cm^-1 counted as 60): 470.4 J/(mol K)
Rotational constants (GHz): 0.805, 0.639, 0.382

### N#CC/C=C/c1cccc(C=O)c1, C11H9NO

22
N#CC/C=C/c1cccc(C=O)c1
H -2.758 0.435 -2.637
C 1.462 -1.212 1.051
H -1.468 -1.407 -1.631
C -1.812 1.952 -1.447
H 0.047 -2.270 -0.057
C 1.658 -3.679 1.169
C 0.402 -1.290 0.243
H 3.255 -2.354 1.308
C -0.646 3.596 -0.001
C -0.868 2.206 -0.454
C -0.341 -0.150 -0.308
N 1.206 -4.680 0.808
C -2.028 0.647 -1.871
H 1.857 -0.252 1.356
H -1.267 4.356 -0.508
H -2.373 2.772 -1.877
C -0.141 1.164 0.113
C 2.206 -2.396 1.604
C -1.299 -0.390 -1.302
H 0.570 1.409 0.891
H 2.192 -2.372 2.696
O 0.147 3.915 0.855

Harmonic vibrations (cm^-1): 16, 72, 80, 114, 121, 165, 224, 233, 284, 329, 357, 418, 437, 445, 541, 562, 655, 679, 694, 776, 798, 826, 886, 926, 937, 968, 995, 998, 1004, 1018, 1022, 1042, 1112, 1170, 1187, 1241, 1248, 1290, 1322, 1349, 1353, 1380, 1418, 1472, 1484, 1516, 1632, 1652, 1713, 1755, 2303, 2934, 3049, 3084, 3154, 3174, 3176, 3181, 3198, 3207
Zero-point energy: 4.611 eV
Entropy at 298.15 K (vibrations below 60 cm^-1 counted as 60): 455.1 J/(mol K)
Rotational constants (GHz): 1.638, 0.376, 0.307

### N#CC/C=C/c1cccc(CN)c1, C11H12N2

25
N#CC/C=C/c1cccc(CN)c1
C 0.275 0.250 0.597
N -0.018 0.693 3.401
H -0.135 -0.295 3.588
C -0.785 -0.374 -1.600
C 1.607 -0.738 -1.146
C -2.833 -0.687 -3.572
H -3.991 -0.599 -1.849
C -2.018 0.077 -1.357
C -3.177 -0.036 -2.309
H 1.688 -1.154 -2.141
C 0.367 -0.279 -0.695
C 2.619 -0.141 0.954
H -2.254 0.570 -0.422
H -3.577 0.954 -2.536
C 1.291 0.935 2.800
H 3.680 -1.033 -0.683
H 3.489 -0.096 1.596
C 1.390 0.327 1.423
N -2.544 -1.204 -4.565
H -0.589 -0.856 -2.553
C 2.727 -0.669 -0.326
H 1.416 2.017 2.718
H -0.086 1.171 4.289
H 2.128 0.565 3.401
H -0.669 0.602 0.986

Harmonic vibrations (cm^-1): 13, 46, 72, 81, 123, 160, 176, 254, 271, 278, 329, 358, 406, 434, 447, 533, 560, 596, 675, 701, 768, 778, 821, 857, 881, 916, 929, 964, 967, 992, 1002, 1016, 1023, 1042, 1072, 1118, 1176, 1185, 1188, 1241, 1256, 1279, 1312, 1337, 1346, 1355, 1380, 1428, 1474, 1482, 1514, 1520, 1632, 1652, 1661, 1712, 2301, 2995, 3046, 3053, 3080, 3149, 3171, 3175, 3179, 3200, 3201, 3502, 3592
Zero-point energy: 5.606 eV
Entropy at 298.15 K (vibrations below 60 cm^-1 counted as 60): 471.0 J/(mol K)
Rotational constants (GHz): 1.549, 0.372, 0.303

### N#CC/C=C\c1cccc(CN)c1, C11H12N2

25
N#CC/C=C\c1cccc(CN)c1
N 0.167 4.081 0.069
C 0.523 -0.465 1.136
H 0.947 -1.095 -3.558
H 1.812 0.009 2.822
N -0.065 -1.116 -3.568
H 0.371 1.071 -0.364
C 0.569 1.638 2.516
H -1.242 1.605 1.361
C -0.590 -0.264 -2.502
C -0.243 -0.821 -1.146
C 0.395 -1.835 1.376
H -0.245 0.774 -2.551
C 0.215 0.023 -0.138
C -0.179 3.320 0.868
C -0.599 2.328 1.861
H -0.357 -0.765 -4.470
H 0.652 -2.230 2.350
H -0.718 -2.840 -1.668
H -1.195 2.841 2.615
H 1.049 2.179 3.320
C 1.016 0.414 2.209
H -1.676 -0.242 -2.610
C -0.382 -2.183 -0.879
C -0.062 -2.685 0.376
H -0.163 -3.742 0.576

Harmonic vibrations (cm^-1): 35, 38, 46, 107, 122, 170, 213, 251, 273, 298, 370, 386, 429, 461, 468, 504, 572, 611, 671, 716, 734, 766, 819, 855, 913, 923, 931, 937, 965, 992, 1001, 1003, 1017, 1046, 1081, 1110, 1176, 1185, 1189, 1224, 1261, 1275, 1297, 1330, 1341, 1348, 1420, 1436, 1472, 1478, 1513, 1525, 1628, 1653, 1660, 1696, 2294, 3001, 3056, 3061, 3111, 3155, 3173, 3176, 3185, 3193, 3207, 3502, 3591
Zero-point energy: 5.619 eV
Entropy at 298.15 K (vibrations below 60 cm^-1 counted as 60): 464.8 J/(mol K)
Rotational constants (GHz): 1.081, 0.553, 0.384

### N#CC/C=C/c1cccc(N)c1, C10H10N2

22
N#CC/C=C/c1cccc(N)c1
H -0.545 -3.475 -2.552
H 2.204 -0.668 -0.059
C 0.055 -2.130 -0.995
H -1.695 3.309 1.459
C 0.032 2.405 0.894
C 2.187 1.358 0.630
H -1.646 1.173 0.371
C 1.423 2.465 0.979
N -0.749 3.523 1.191
H 1.902 3.374 1.318
H 1.120 -2.151 -1.185
H -1.583 -1.086 -0.238
H 3.264 1.411 0.713
C 0.197 0.116 0.085
C -0.566 1.225 0.448
C -2.125 -3.294 -1.214
C -0.688 -3.346 -1.477
N -3.259 -3.235 -0.998
C -0.508 -1.082 -0.390
C 1.590 0.187 0.187
H -0.289 -4.245 -1.003
H -0.322 4.166 1.836

Harmonic vibrations (cm^-1): 23, 75, 83, 155, 170, 220, 276, 287, 317, 335, 358, 451, 453, 532, 565, 578, 637, 684, 695, 777, 804, 810, 878, 883, 889, 966, 969, 982, 998, 1013, 1046, 1092, 1138, 1189, 1206, 1241, 1277, 1329, 1338, 1350, 1357, 1378, 1473, 1491, 1538, 1639, 1653, 1669, 1713, 2302, 3046, 3081, 3151, 3162, 3175, 3176, 3191, 3206, 3569, 3672
Zero-point energy: 4.817 eV
Entropy at 298.15 K (vibrations below 60 cm^-1 counted as 60): 438.0 J/(mol K)
Rotational constants (GHz): 2.148, 0.429, 0.360